Calculated reaction enthalpies from bond strengths (gas phase, 298.15 K, bond dissociation enthalpies in kcal/mol, ±0.5 kcal/mol):

CS(=O)(=O)C=CCl + CCl -> C + O=S(=O)(C=CCl)CCl: ΔH 4.6 kcal/mol
  broken: H-C in CS(=O)(=O)C=CCl 104.2, C-Cl in CCl 83.6
  formed: H-C in C 104.7, C-Cl in O=S(=O)(C=CCl)CCl 78.5

CS(=O)(=O)C=CN + C -> CN + C=CS(C)(=O)=O: ΔH 18.6 kcal/mol
  broken: N-C in CS(=O)(=O)C=CN 109.1, C-H in C 104.7
  formed: N-C in CN 84.2, C-H in C=CS(C)(=O)=O 111.0

CS(=O)(=O)C=CO + S -> CS(=O)(=O)C=C(O)S + [H][H]: ΔH 9.9 kcal/mol
  broken: C-H in CS(=O)(=O)C=CO 108.9, S-H in S 90.9
  formed: C-S in CS(=O)(=O)C=C(O)S 85.8, H-H in [H][H] 104.1

CS(=O)(=O)C=CS + Cl -> O=S(=O)(C=CS)CCl + [H][H]: ΔH 21.0 kcal/mol
  broken: C-H in CS(=O)(=O)C=CS 104.0, Cl-H in Cl 103.0
  formed: C-Cl in O=S(=O)(C=CS)CCl 81.9, H-H in [H][H] 104.1